## Calculated electron affinities of radicals (gas phase, 298.15 K, from a machine-learned potential, ±0.5 kcal/mol)

radical                        anion                           electron affinity (kcal/mol)
[CH2]C(=O)c1cnc(-c2ccccc2)cn1  [CH2-]C(=O)c1cnc(-c2ccccc2)cn1  52.9
[CH2]C(=O)c1cnc(C(C)=O)cn1     [CH2-]C(=O)c1cnc(C(C)=O)cn1     57.8
[CH2]C(=O)c1cnc(C(N)=O)cn1     [CH2-]C(=O)c1cnc(C(N)=O)cn1     57.4
CC(=O)c1cnc(C([NH])=O)cn1      CC(=O)c1cnc(C([NH-])=O)cn1      78.7
[CH2]C(=O)c1cnc(C=O)cn1        [CH2-]C(=O)c1cnc(C=O)cn1        59.6
[CH2]C(=O)c1cnc(CN)cn1         [CH2-]C(=O)c1cnc(CN)cn1         53.0
[CH2]C(=O)c1cnc(CO)cn1         [CH2-]C(=O)c1cnc(CO)cn1         54.9
CC(=O)c1cnc(C[O])cn1           CC(=O)c1cnc(C[O-])cn1           60.6
[CH2]C(=O)c1cnc(O)cn1          [CH2-]C(=O)c1cnc(O)cn1          50.5
CC(=O)c1cnc([O])cn1            CC(=O)c1cnc([O-])cn1            82.1